**Computed electron affinities of radicals (gas phase, 298.15 K, ±2 kJ/mol)**

{"radical": "[NH]n1cccc1", "anion": "[NH-]n1cccc1", "electron_affinity_kj_per_mol": 101.9}
{"radical": "CC=CC(=O)[CH]C(=O)O", "anion": "CC=CC(=O)[CH-]C(=O)O", "electron_affinity_kj_per_mol": 316.4}
{"radical": "CC=CC(=O)CC([O])=O", "anion": "CC=CC(=O)CC(=O)[O-]", "electron_affinity_kj_per_mol": 365.5}